## Bond strengths of C#CC1CCC(=O)C(C(C)(C)C)C1, calculated (gas phase, 298.15 K, ±2 kJ/mol)

bond: radicals formed; bond dissociation enthalpy (kJ/mol)
C-C: [C]#C + CC(C)(C)C1C[CH]CCC1=O; 521.3
C-C: C#CC1C[CH]C(=O)CC1 + C[C](C)C; 317.6
C-C: C#CC1CCC(=O)C([C](C)C)C1 + [CH3]; 355.3
C-H: [C]#CC1CCC(=O)C(C(C)(C)C)C1 + [H]; 556.5
C-H: C#C[C]1CCC(=O)C(C(C)(C)C)C1 + [H]; 367.2
C-H: C#CC1[CH]CC(=O)C(C(C)(C)C)C1 + [H]; 419.0
C-H: C#CC1C[CH]C(=O)C(C(C)(C)C)C1 + [H]; 389.1
C-H: C#CC1CCC(=O)[C](C(C)(C)C)C1 + [H]; 374.5
C-H: C#CC1CCC(=O)C(C([CH2])(C)C)C1 + [H]; 427.0
C-H: C#CC1[CH]C(C(C)(C)C)C(=O)CC1 + [H]; 414.9